## Bond strengths (computed, gas phase, 298.15 K, some bonds left out, ±0.5 kcal/mol)

### COc1onnc1O

bond	radicals formed	bond dissociation enthalpy (kcal/mol)
C-O	[CH3] (methyl radical) + [O]c1onnc1O	46.9
C-O	COc1[c]nno1 + [OH] (hydroxyl radical)	114.5
C-H	[CH2]Oc1onnc1O + [H] (hydrogen atom)	99.3

### CC1COCCC1Cl

bond	radicals formed	bond dissociation enthalpy (kcal/mol)
C-C	[CH3] (methyl radical) + ClC1[CH]COCC1	90.0
C-Cl	CC1[CH]CCOC1 + [Cl] (chlorine atom)	86.0
C-H	[CH2]C1COCCC1Cl + [H] (hydrogen atom)	102.3
C-H	C[C]1COCCC1Cl + [H] (hydrogen atom)	96.8
C-H	CC1[CH]OCCC1Cl + [H] (hydrogen atom)	97.4
C-H	CC1CO[CH]CC1Cl + [H] (hydrogen atom)	96.2
C-H	CC1COC[CH]C1Cl + [H] (hydrogen atom)	100.2
C-H	CC1COCC[C]1Cl + [H] (hydrogen atom)	97.0